# Conformers, computed (gas phase, atoms numbered as in the SMILES, hydrogens last, ±0.1 kcal/mol)

## C[C@@H]1CC[C@@H](/C(C#N)=N\O)[C@H]2CCCC[C@@H]2N1

| conformer | shape | relative energy (kcal/mol) |
| --- | --- | --- |
| 1 | C4-C5-C6-C7 105°; C6-N9-O10-H27 -178°; C5 on C11 equatorial; N17 on C16 equatorial | 0.00 |
| 2 | C4-C5-C6-C7 32°; C6-N9-O10-H27 178°; C5 on C11 equatorial; N17 on C16 equatorial | 0.50 |
| 3 | C4-C5-C6-C7 94°; C6-N9-O10-H27 -178°; C5 on C11 equatorial; N17 on C16 equatorial | 1.90 |

## C[C@@H]1CC[C@@H](/C(C#N)=N\O)[C@H]2CCCC[C@H]2N1

| conformer | shape | relative energy (kcal/mol) |
| --- | --- | --- |
| 1 | C4-C5-C6-C7 30°; C6-N9-O10-H27 178°; C5 on C11 equatorial; N17 on C16 axial | 0.00 |
| 2 | C4-C5-C6-C7 -145°; C6-N9-O10-H27 -180°; C5 on C11 equatorial; N17 on C16 axial | 2.49 |
| 3 | C4-C5-C6-C7 32°; C6-N9-O10-H27 178° | 5.68 |

## C[C@@H]1CC[C@@H](C(C)(C)C)[C@@H](OC(F)(F)F)C1

| conformer | shape | relative energy (kcal/mol) |
| --- | --- | --- |
| 1 | C4-C5-C6-C7 52°; C5-C10-O11-C12 -145°; C10-O11-C12-F13 64°; C1 on C2 equatorial; C6 on C5 equatorial; O11 on C10 axial | 0.00 |
| 2 | C4-C5-C6-C7 168°; C5-C10-O11-C12 -163°; C10-O11-C12-F13 167°; C1 on C2 equatorial; C6 on C5 equatorial; O11 on C10 axial | 0.09 |
| 3 | C4-C5-C6-C7 -68°; C5-C10-O11-C12 -161°; C10-O11-C12-F13 50° | 6.63 |

## C[C@@H]1CC[C@@H](C(C)(C)C)[C@H](OC(F)(F)F)C1

| conformer | shape | relative energy (kcal/mol) |
| --- | --- | --- |
| 1 | C4-C5-C6-C7 -50°; C5-C10-O11-C12 143°; C10-O11-C12-F13 177°; C1 on C2 equatorial; C6 on C5 equatorial; O11 on C10 equatorial | 0.00 |
| 2 | C4-C5-C6-C7 81°; C5-C10-O11-C12 160°; C10-O11-C12-F13 -164°; C1 on C2 equatorial; C6 on C5 equatorial; O11 on C10 equatorial | 0.11 |
| 3 | C4-C5-C6-C7 78°; C5-C10-O11-C12 -85°; C10-O11-C12-F13 44°; C1 on C2 equatorial; C6 on C5 equatorial; O11 on C10 equatorial | 1.71 |
| 4 | C4-C5-C6-C7 175°; C5-C10-O11-C12 154°; C10-O11-C12-F13 -172° | 4.61 |

## C[C@@H]1CC[C@H](C(C)(C)C)[C@@H](OC(F)(F)F)C1

| conformer | shape | relative energy (kcal/mol) |
| --- | --- | --- |
| 1 | C4-C5-C6-C7 48°; C5-C10-O11-C12 -143°; C10-O11-C12-F13 63°; C1 on C2 axial; C6 on C5 equatorial; O11 on C10 equatorial | 0.00 |
| 2 | C4-C5-C6-C7 38°; C5-C10-O11-C12 -162°; C10-O11-C12-F13 42°; C1 on C2 axial; C6 on C5 equatorial; O11 on C10 equatorial | 0.21 |
| 3 | C4-C5-C6-C7 -78°; C5-C10-O11-C12 84°; C10-O11-C12-F13 -44°; C1 on C2 axial; C6 on C5 equatorial; O11 on C10 equatorial | 1.93 |
| 4 | C4-C5-C6-C7 -175°; C5-C10-O11-C12 -153°; C10-O11-C12-F13 54° | 3.11 |

## C[C@@H]1CC[C@H](C(C)(C)C)[C@H](OC(F)(F)F)C1

| conformer | shape | relative energy (kcal/mol) |
| --- | --- | --- |
| 1 | C4-C5-C6-C7 -174°; C5-C10-O11-C12 149°; C10-O11-C12-F13 -61°; C1 on C2 axial; C6 on C5 equatorial; O11 on C10 axial | 0.00 |
| 2 | C4-C5-C6-C7 33°; C5-C10-O11-C12 105°; C10-O11-C12-F13 -178°; C1 on C2 equatorial; C6 on C5 axial; O11 on C10 equatorial | 2.74 |
| 3 | C4-C5-C6-C7 174°; C5-C10-O11-C12 145°; C10-O11-C12-F13 179° | 2.78 |
| 4 | C4-C5-C6-C7 149°; C5-C10-O11-C12 168°; C10-O11-C12-F13 82°; C1 on C2 equatorial; C6 on C5 axial; O11 on C10 equatorial | 4.09 |